Calculated electron affinities of radicals (isolated molecules, 298.15 K, machine-learned potential, ±2 kJ/mol)

radical	anion	electron affinity (kJ/mol)
C=CC([N]C(C)=O)SC#N	C=CC([N-]C(C)=O)SC#N	355
CC(C)c1cccc(C=CC[S])c1	CC(C)c1cccc(C=CC[S-])c1	231